Electron affinities of radicals, computed (isolated molecules, 298.15 K, ±1.9 kJ/mol)

radical: anion | electron affinity (kJ/mol)
- [CH2]C(=O)CC=CP: [CH2-]C(=O)CC=CP | 200.7
- CC(=O)[CH]C=CP: CC(=O)[CH-]C=CP | 203.6
- COC(=O)[CH]C=CCN(C)C: COC(=O)[CH-]C=CCN(C)C | 169.9
- N#C[C]1CCCC1O: N#C[C-]1CCCC1O | 166.9
- N#CC1CCCC1[O]: N#CC1CCCC1[O-] | 248.3